# Calculated isomers (gas phase, 298.15 K, machine-learned potential, ±1 kJ/mol)

## C9H13N5OS

| isomer | relative enthalpy (kJ/mol) |
| --- | --- |
| O=C(N[C@]12CCCS[C@H]1CC2)c1nn[nH]n1 | 0.0 |
| O=C(N[C@]12CCCS[C@@H]1CC2)c1nn[nH]n1 | 21.9 |

## C7H8O4

| isomer | relative enthalpy (kJ/mol) |
| --- | --- |
| CC(=O)[C@H]1C[C@H](C=O)C(=O)O1 | 0.5 |
| CC(=O)[C@H]1C[C@@H](C=O)C(=O)O1 | 0.0 |